**Effects of one substituent (computed, isolated molecules, 298.15 K, from a machine-learned potential, ±0.6 kcal/mol)**

**Deprotonation enthalpy**

substituent	molecule	product	deprotonation enthalpy (kcal/mol)
methoxycarbonyl	COC(=O)CC(=O)NCS(C)(=O)=O	COC(=O)[CH-]C(=O)NCS(C)(=O)=O	331.7
phenyl	CS(=O)(=O)CNC(=O)Cc1ccccc1	CS(=O)(=O)CNC(=O)[CH-]c1ccccc1	344.0
fluoro	CS(=O)(=O)CNC(=O)CF	CS(=O)(=O)CNC(=O)[CH-]F	358.4
methyl	CCC(=O)NCS(C)(=O)=O	C[CH-]C(=O)NCS(C)(=O)=O	359.4
amino	CS(=O)(=O)CNC(=O)CN	CS(=O)(=O)CNC(=O)[CH-]N	360.3

**Exchange of bromine for chlorine with Cl**

substituent	molecule	product	reaction enthalpy (kcal/mol)
methyl	CSCCC(C)Br	CSCCC(C)Cl + Br	1.9
H	CSCCCBr	CSCCCCl + Br	2.2
4-fluorophenyl	CSCCC(Br)c1ccc(F)cc1	CSCCC(Cl)c1ccc(F)cc1 + Br	2.3
2-thienyl	CSCCC(Br)c1cccs1	CSCCC(Cl)c1cccs1 + Br	2.4
4-nitrophenyl	CSCCC(Br)c1ccc([N+](=O)[O-])cc1	CSCCC(Cl)c1ccc([N+](=O)[O-])cc1 + Br	2.6

**Proton affinity**

substituent	molecule	product	proton affinity (kcal/mol)
fluoro	CCCSC(=O)CF	CCC[SH+]C(=O)CF	186.3
H	CCCSC(C)=O	CCC[SH+]C(C)=O	189.9
mercapto	CCCSC(=O)CS	CCC[SH+]C(=O)CS	190.9
ethynyl	C#CCC(=O)SCCC	C#CCC(=O)[SH+]CCC	191.3
carboxy	CCCSC(=O)CC(=O)O	CCC[SH+]C(=O)CC(=O)O	192.9